## Geometry, calculated (isolated molecules, Å, at the energy minimum)

20
C9H8ClNO
C 0.150 -0.097 -0.104
H 0.506 0.772 -2.878
C -0.376 0.944 -0.944
C -0.474 0.927 -2.429
O -1.274 -0.146 -2.917
C -0.767 1.954 -0.108
C 0.481 -0.410 2.314
C 0.686 -1.366 -0.358
C 1.118 -2.137 0.704
N -0.507 1.608 1.199
H -2.097 -0.140 -2.423
C 1.011 -1.651 2.017
H 0.407 -0.067 3.335
H -0.854 1.889 -2.782
H -1.205 2.908 -0.346
H -0.701 2.177 2.000
C 0.055 0.354 1.228
Cl 1.560 -2.657 3.319
H 1.536 -3.119 0.543
H 0.747 -1.742 -1.370

Structure: OCc1c[nH]c2cc(Cl)ccc12

21
C9H9NO2
H -0.098 1.257 2.809
O -3.874 -0.890 0.004
H 2.288 1.342 2.032
O 2.649 0.766 -1.884
C 1.494 0.906 1.450
H 3.639 0.449 -0.080
C 1.544 0.301 0.226
C -1.982 0.018 1.053
C 0.200 -0.110 -0.081
C -0.390 -0.760 -1.170
C -1.748 -1.022 -1.138
C -0.612 0.270 1.007
C 2.751 0.110 -0.623
N 0.200 0.889 1.927
H 0.203 -1.045 -2.027
H 2.332 1.656 -1.718
H -2.608 0.307 1.885
C -2.530 -0.635 -0.035
H -2.224 -1.524 -1.970
H -4.124 -1.342 -0.805
H 2.892 -0.943 -0.864

Structure: OCc1c[nH]c2cc(O)ccc12

23
C10H8F3NO
O 3.232 2.566 0.322
H 0.143 -1.918 -1.638
C -2.367 -0.380 1.372
H 3.489 1.927 0.989
C -1.889 -1.207 0.395
H 0.802 2.273 1.014
C 1.566 0.984 -0.521
F -1.763 -3.540 0.220
C -2.519 -2.464 -0.055
C 0.650 1.367 0.444
H 2.114 -0.480 -1.997
C 0.273 -1.012 -1.062
C -0.664 -0.640 -0.091
C -0.456 0.542 0.645
H -3.260 -0.468 1.964
C 2.768 1.848 -0.808
F -3.707 -2.660 0.532
H 2.513 2.609 -1.546
C 1.373 -0.201 -1.260
H 3.564 1.232 -1.236
N -1.505 0.672 1.528
H -1.634 1.430 2.170
F -2.722 -2.481 -1.381

Structure: OCc1ccc2c(C(F)(F)F)c[nH]c2c1

33
C16H15NO
H 2.184 0.201 1.974
H -4.128 2.490 2.937
N 1.551 0.139 1.201
H -0.311 0.251 2.251
C -3.081 1.409 1.409
H -2.052 0.871 -0.996
C 0.805 -0.135 -2.267
H -0.089 -0.178 -2.875
H 5.063 0.767 -2.744
C 3.172 -0.036 -0.707
C 2.057 -0.204 -2.855
C -3.933 -0.883 2.721
O 5.492 -1.090 -2.131
C 3.236 -0.152 -2.089
H -2.063 -0.873 -0.845
C -3.156 -0.983 1.571
C 1.911 0.027 -0.119
H 2.139 -0.302 -3.930
H -4.264 -1.780 3.226
C -1.835 0.051 -0.307
C 0.719 -0.018 -0.876
C 4.579 -0.209 -2.770
H 4.442 -0.481 -3.820
H -2.881 -1.957 1.188
H 5.064 -1.946 -2.061
C -3.857 1.514 2.559
H 4.080 -0.007 -0.119
C -2.723 0.161 0.902
C -0.378 0.070 0.048
H -2.746 2.304 0.899
C 0.175 0.166 1.294
H -4.889 0.447 4.111
C -4.284 0.367 3.218

Structure: OCc1ccc2c(Cc3ccccc3)c[nH]c2c1

21
C9H9NO2
C -0.557 -1.315 0.586
C -0.215 -0.403 1.605
C 0.579 2.269 -2.034
H -0.729 -1.645 -1.529
H -0.306 -0.717 2.637
H 0.469 1.560 2.118
H -1.713 -3.091 0.260
O 1.113 3.639 -0.120
H -1.388 -2.728 1.957
C -0.039 0.348 -1.042
C -0.960 -2.716 0.950
C 0.311 1.268 -0.026
C 0.697 2.473 -0.691
C -0.470 -0.943 -0.747
O 0.124 -3.637 0.861
N 0.126 0.975 -2.246
H 0.875 -3.242 1.310
H -0.024 0.559 -3.144
H 0.777 2.938 -2.851
C 0.217 0.878 1.315
H 1.114 3.529 0.832

Structure: OCc1ccc2c(O)c[nH]c2c1

30
C15H13NO
C 0.077 -0.207 -0.566
H -0.057 0.867 -0.595
H -0.555 -2.908 1.384
C -1.118 -0.309 1.668
N 1.270 -0.396 -2.762
C -0.191 -2.350 0.531
H -0.734 -0.737 2.596
H -0.671 5.056 1.801
C -0.764 3.979 1.778
H 1.757 -4.479 -2.555
H 2.286 -1.286 -4.442
C -1.009 1.188 1.726
O 2.004 -3.837 -3.222
H 1.273 0.564 -3.045
C 0.914 -2.277 -1.592
H -2.739 4.005 0.939
C 0.445 -3.017 -0.497
C 1.807 -1.445 -3.494
C -2.044 2.002 1.269
C 1.604 -2.603 -2.801
H -2.173 -0.591 1.613
H 0.577 -4.090 -0.444
H 0.966 1.171 2.560
C -1.925 3.389 1.294
H -2.949 1.545 0.891
C 0.723 -0.880 -1.607
C 0.276 3.176 2.237
C -0.382 -0.950 0.507
H 1.182 3.629 2.617
C 0.153 1.793 2.209

Structure: Oc1c[nH]c2cc(Cc3ccccc3)ccc12